Computed bonds broken and formed (gas phase, 298.15 K, bond dissociation enthalpies in kcal/mol, ±0.6 kcal/mol)

C=Cc1nccc(C(C)(C)C)n1 + O (water) → CC(C)(C)c1ccnc(O)n1 + C=C (ethylene): ΔH 4.7 kcal/mol
  broken: C-C in C=Cc1nccc(C(C)(C)C)n1 114.3, O-H in O (water) 118.6
  formed: C-O in CC(C)(C)c1ccnc(O)n1 117.7, C-H in C=C (ethylene) 110.5